Effects of one substituent, computed (isolated molecules, 298.15 K, machine-learned potential, ±0.02 eV)

Bond dissociation enthalpy:

| substituent | molecule | product | bond dissociation enthalpy (eV) |
| --- | --- | --- | --- |
| carboxy | C=CCC(C)CC(=O)O | C=CC[CH]CC(=O)O + [CH3] | 3.887 |
| tert-butyl | C=CCC(C)CC(C)(C)C | C=CC[CH]CC(C)(C)C + [CH3] | 3.752 |
| acetamido | C=CCC(C)CNC(C)=O | C=CC[CH]CNC(C)=O + [CH3] | 3.872 |
| cyclopropyl | C=CCC(C)CC1CC1 | C=CC[CH]CC1CC1 + [CH3] | 3.859 |
| phenyl | C=CCC(C)Cc1ccccc1 | C=CC[CH]Cc1ccccc1 + [CH3] | 3.863 |
| ethyl | C=CCC(C)CCC | C=CC[CH]CCC + [CH3] | 3.834 |
| acetoxy | C=CCC(C)COC(C)=O | C=CC[CH]COC(C)=O + [CH3] | 3.894 |
| trifluoromethyl | C=CCC(C)CC(F)(F)F | C=CC[CH]CC(F)(F)F + [CH3] | 3.838 |
| amino | C=CCC(C)CN | C=CC[CH]CN + [CH3] | 3.864 |
| carbamoyl | C=CCC(C)CC(N)=O | C=CC[CH]CC(N)=O + [CH3] | 3.878 |
| chloro | C=CCC(C)CCl | C=CC[CH]CCl + [CH3] | 3.828 |
| acetyl | C=CCC(C)CC(C)=O | C=CC[CH]CC(C)=O + [CH3] | 3.876 |

Deprotonation enthalpy:

| substituent | molecule | product | deprotonation enthalpy (eV) |
| --- | --- | --- | --- |
| acetamido | CC(=O)NC(C=O)CC#N | CC(=O)NC(C=O)[CH-]C#N | 15.345 |
| vinyl | C=CC(C=O)CC#N | C=CC(C=O)[CH-]C#N | 15.622 |
| phenoxy | N#CCC(C=O)Oc1ccccc1 | N#C[CH-]C(C=O)Oc1ccccc1 | 15.130 |
| trimethylsilyl | C[Si](C)(C)C(C=O)CC#N | C[Si](C)(C)C(C=O)[CH-]C#N | 15.628 |
| H | N#CCCC=O | N#C[CH-]CC=O | 15.736 |
| 4-pyridyl | N#CCC(C=O)c1ccncc1 | N#C[CH-]C(C=O)c1ccncc1 | 15.379 |

Proton affinity:

| substituent | molecule | product | proton affinity (eV) |
| --- | --- | --- | --- |
| nitrosooxy | CC(C)(C)CC(O)CON=O | CC(C)(C)CC([OH2+])CON=O | 8.412 |
| carboxy | CC(C)(C)CC(O)CC(=O)O | CC(C)(C)CC([OH2+])CC(=O)O | 8.938 |
| fluoro | CC(C)(C)CC(O)CF | CC(C)(C)CC([OH2+])CF | 8.330 |
| nitro | CC(C)(C)CC(O)C[N+](=O)[O-] | CC(C)(C)CC([OH2+])C[N+](=O)[O-] | 8.481 |
| H | CC(O)CC(C)(C)C | CC([OH2+])CC(C)(C)C | 8.528 |
| ethynyl | C#CCC(O)CC(C)(C)C | C#CCC([OH2+])CC(C)(C)C | 8.572 |
| cyano | CC(C)(C)CC(O)CC#N | CC(C)(C)CC([OH2+])CC#N | 7.994 |
| methylthio | CSCC(O)CC(C)(C)C | CSCC([OH2+])CC(C)(C)C | 8.743 |
| cyclopropyl | CC(C)(C)CC(O)CC1CC1 | CC(C)(C)CC([OH2+])CC1CC1 | 8.793 |
| mercapto | CC(C)(C)CC(O)CS | CC(C)(C)CC([OH2+])CS | 8.574 |
| methyl | CCC(O)CC(C)(C)C | CCC([OH2+])CC(C)(C)C | 8.562 |
| hydroxy | CC(C)(C)CC(O)CO | CC(C)(C)CC([OH2+])CO | 8.703 |